# Tautomeric equilibria (computed, isolated molecules, 298.15 K, from a machine-learned potential, ±0.4 kcal/mol)

tautomer A	tautomer B	ΔH (A to B) (kcal/mol)	ΔG (A to B) (kcal/mol)
CS(=O)C=CCC=O	CS(=O)C=CC=CO	2.3	2.6
CSC(C=O)C=CC#N	CSC(C=CC#N)=CO	-2.6	-2.4
N#CC=CC(S)C=O	N#CC=CC(S)=CO	-2.5	-1.9
N#CC=CC(S)C=O	N#CC=CC(=S)CO	8.3	8.4